Calculated enthalpies of isomers (gas phase, 298.15 K, ±1.7 kJ/mol):

C10H12Si

isomer: ΔH relative to the lowest isomer listed (kJ/mol)
C#C[SiH2]Cc1ccc(C)cc1: 0.0
C#C[SiH2]CCc1ccccc1: 13.8
C#CC[SiH2]Cc1ccccc1: 20.7
Cc1ccc(CC#C[SiH3])cc1: 23.6
Cc1ccc(C=C=C[SiH3])cc1: 26.4
[SiH3]C#CCCc1ccccc1: 27.1
C#CCC[SiH2]c1ccccc1: 43.5
[SiH3]C=C=CCc1ccccc1: 48.5
C#CCc1cccc(C[SiH3])c1: 60.6
C#CCCc1cccc([SiH3])c1: 66.0
C#CC[C@H]([SiH3])c1ccccc1: 72.4
Cc1ccc(C2=C[C@H]2[SiH3])cc1: 119.2

C11H21N5O4

NN[C@]1(C(=O)N[C@H]2CCC[C@@H]2CO)C[C@H]([N+](=O)[O-])CN1: 0.0
NN[C@]1(C(=O)N[C@@H]2CCC[C@H]2CO)C[C@@H]([N+](=O)[O-])CN1: 2.9
NN[C@]1(C(=O)N[C@@H]2CCC[C@H]2CO)C[C@H]([N+](=O)[O-])CN1: 7.2
NN[C@]1(C(=O)N[C@H]2CCC[C@@H]2CO)C[C@@H]([N+](=O)[O-])CN1: 9.2

C4H9ClN2O2

NC[C@H](CCCl)[N+](=O)[O-]: 0.0
NC[C@H](CCl)C[N+](=O)[O-]: 6.8
NCC[C@H](Cl)C[N+](=O)[O-]: 10.1
NCCC[C@H](Cl)[N+](=O)[O-]: 21.3